Conformers, calculated (isolated molecules, atoms numbered as in the SMILES, hydrogens last, machine-learned potential, ±0.4 kJ/mol):

CS[C@H]1N[C@H]2[C@H](C(=O)c3ncco3)OC[C@@]2(CCl)C[C@@H]1NO

conformer: shape | relative energy (kJ/mol)
1: C1-S2-C3-N4 136°; C5-C6-C7-O8 -107°; C6-C7-C9-N10 0°; C15-C16-C17-Cl18 -168°; C19-C20-N21-O22 -72°; S2 on C3 equatorial; C6 on C5 equatorial; C15 on C16 axial; C17 on C16 equatorial; N21 on C20 equatorial | 0.0
2: C1-S2-C3-N4 64°; C5-C6-C7-O8 -100°; C6-C7-C9-N10 5°; C15-C16-C17-Cl18 66°; C19-C20-N21-O22 69° | 8.5
3: C1-S2-C3-N4 65°; C5-C6-C7-O8 -116°; C6-C7-C9-N10 6°; C15-C16-C17-Cl18 -64°; C19-C20-N21-O22 74° | 14.1
4: C1-S2-C3-N4 57°; C5-C6-C7-O8 -99°; C6-C7-C9-N10 5°; C15-C16-C17-Cl18 71°; C19-C20-N21-O22 -61°; S2 on C3 equatorial; C6 on C5 equatorial; C15 on C16 axial; C17 on C16 equatorial; N21 on C20 equatorial | 17.1

CC[C@H](O)[C@]12[C@H](CS[C@H](C)[C@@H]1C(C)=O)C[C@H](CO)C[C@H]2N(C)C

1: C1-C2-C3-O4 -65°; C2-C3-O4-H30 -63°; C2-C3-C5-C6 -38°; C9-C11-C12-C13 -50°; C15-C16-C17-O18 62°; hydrogen bond O4-H···N21 1.96 Å | 0.0
2: C1-C2-C3-O4 -66°; C2-C3-O4-H30 -63°; C2-C3-C5-C6 -39°; C9-C11-C12-C13 -50°; C15-C16-C17-O18 -62°; hydrogen bond O4-H···N21 1.97 Å | 3.6
3: C1-C2-C3-O4 -65°; C2-C3-O4-H30 109°; C2-C3-C5-C6 -40°; C9-C11-C12-C13 128°; C15-C16-C17-O18 -61° | 18.2
4: C1-C2-C3-O4 -66°; C2-C3-O4-H30 109°; C2-C3-C5-C6 -41°; C9-C11-C12-C13 129°; C15-C16-C17-O18 60° | 20.4
5: C1-C2-C3-O4 -63°; C2-C3-O4-H30 105°; C2-C3-C5-C6 -41°; C9-C11-C12-C13 129°; C15-C16-C17-O18 174° | 20.5

CC[C@H](O)[C@]12[C@H](CS[C@@H](C)[C@H]1C(C)=O)C[C@H](CO)C[C@H]2N(C)C

1: C1-C2-C3-O4 -63°; C2-C3-O4-H30 -71°; C2-C3-C5-C6 -50°; C9-C11-C12-C13 -110°; C15-C16-C17-O18 63°; hydrogen bond O4-H···N21 1.92 Å | 0.0
2: C1-C2-C3-O4 -54°; C2-C3-O4-H30 164°; C2-C3-C5-C6 69°; C9-C11-C12-C13 -75°; C15-C16-C17-O18 178°; hydrogen bond O4-H···N21 1.87 Å | 1.1
3: C1-C2-C3-O4 62°; C2-C3-O4-H30 159°; C2-C3-C5-C6 76°; C9-C11-C12-C13 -71°; C15-C16-C17-O18 175°; hydrogen bond O4-H···N21 1.92 Å | 9.8
4: C1-C2-C3-O4 62°; C2-C3-O4-H30 158°; C2-C3-C5-C6 75°; C9-C11-C12-C13 -73°; C15-C16-C17-O18 178°; hydrogen bond O4-H···N21 1.93 Å | 10.7
5: C1-C2-C3-O4 -61°; C2-C3-O4-H30 -76°; C2-C3-C5-C6 -49°; C9-C11-C12-C13 -109°; C15-C16-C17-O18 -53°; hydrogen bond O4-H···N21 1.87 Å | 11.8

CC[C@H](O)[C@]12[C@@H](CS[C@H](C)[C@@H]1C(C)=O)C[C@@H](CO)C[C@H]2N(C)C

1: C1-C2-C3-O4 -73°; C2-C3-O4-H30 -68°; C2-C3-C5-C6 167°; C9-C11-C12-C13 95°; C15-C16-C17-O18 -175°; hydrogen bond O4-H···O14 1.89 Å | 0.0
2: C1-C2-C3-O4 -56°; C2-C3-O4-H30 -108°; C2-C3-C5-C6 -54°; C9-C11-C12-C13 -54°; C15-C16-C17-O18 60°; hydrogen bond O4-H···N21 1.75 Å | 13.6
3: C1-C2-C3-O4 -58°; C2-C3-O4-H30 -101°; C2-C3-C5-C6 -63°; C9-C11-C12-C13 103°; C15-C16-C17-O18 -61°; hydrogen bond O4-H···N21 1.89 Å | 15.4
4: C1-C2-C3-O4 -57°; C2-C3-O4-H30 -101°; C2-C3-C5-C6 -63°; C9-C11-C12-C13 103°; C15-C16-C17-O18 -58°; hydrogen bond O4-H···N21 1.89 Å | 16.4
5: C1-C2-C3-O4 -69°; C2-C3-O4-H30 -60°; C2-C3-C5-C6 48°; C9-C11-C12-C13 128°; C15-C16-C17-O18 60° | 19.4

C=C[C@H](Cc1ccccc1)S/C=C/[SiH3]

1: C1-C2-C3-C4 -123°; C2-C3-C4-C5 64°; C3-C4-C5-C6 77°; C2-C3-S11-C12 -62°; C3-S11-C12-C13 -176° | 0.0
2: C1-C2-C3-C4 -118°; C2-C3-C4-C5 177°; C3-C4-C5-C6 -75°; C2-C3-S11-C12 -159°; C3-S11-C12-C13 -167° | 1.7
3: C1-C2-C3-C4 -122°; C2-C3-C4-C5 175°; C3-C4-C5-C6 104°; C2-C3-S11-C12 -60°; C3-S11-C12-C13 173° | 2.0
4: C1-C2-C3-C4 -121°; C2-C3-C4-C5 -58°; C3-C4-C5-C6 -91°; C2-C3-S11-C12 -66°; C3-S11-C12-C13 -165° | 2.6
5: C1-C2-C3-C4 -121°; C2-C3-C4-C5 -58°; C3-C4-C5-C6 -90°; C2-C3-S11-C12 -68°; C3-S11-C12-C13 178° | 3.0

O=C(NC1CCCC1)c1ccnnc1NO

1: O1-C2-N3-C4 1°; C2-N3-C4-C5 170°; O1-C2-C9-C10 148°; N13-C14-N15-O16 -14°; C14-N15-O16-H30 9°; hydrogen bond N15-H···O1 2.06 Å; hydrogen bond O16-H···N13 1.91 Å | 0.0
2: O1-C2-N3-C4 1°; C2-N3-C4-C5 -156°; O1-C2-C9-C10 -148°; N13-C14-N15-O16 14°; C14-N15-O16-H30 -10°; hydrogen bond N15-H···O1 2.05 Å; hydrogen bond O16-H···N13 1.91 Å | 0.5
3: O1-C2-N3-C4 -2°; C2-N3-C4-C5 -170°; O1-C2-C9-C10 21°; N13-C14-N15-O16 -7°; C14-N15-O16-H30 1°; hydrogen bond O16-H···N13 1.86 Å | 0.5
4: O1-C2-N3-C4 -3°; C2-N3-C4-C5 -172°; O1-C2-C9-C10 -153°; N13-C14-N15-O16 14°; C14-N15-O16-H30 -10°; hydrogen bond N15-H···O1 2.03 Å; hydrogen bond O16-H···N13 1.91 Å | 1.5
5: O1-C2-N3-C4 -1°; C2-N3-C4-C5 -65°; O1-C2-C9-C10 -147°; N13-C14-N15-O16 14°; C14-N15-O16-H30 -10°; hydrogen bond N15-H···O1 2.05 Å; hydrogen bond O16-H···N13 1.91 Å | 2.8